**Calculated conformers (gas phase, atoms numbered as in the SMILES, hydrogens last, machine-learned potential, ±0.1 kcal/mol)**

CC(=O)N[C@]12CCC[C@H]1CNCC2:

conformer: shape, ΔE (kcal/mol)
- 1: C1-C2-N4-C5 -178°; C2-N4-C5-C6 -61°; N4 on C5 axial; C6 on C5 equatorial; C8 on C9 axial, 0.00
- 2: C1-C2-N4-C5 -178°; C2-N4-C5-C6 56°; N4 on C5 axial; C6 on C5 equatorial; C8 on C9 axial, 0.64
- 3: C1-C2-N4-C5 -180°; C2-N4-C5-C6 -64°; N4 on C5 equatorial; C6 on C5 axial; C8 on C9 equatorial, 1.09
- 4: C1-C2-N4-C5 -177°; C2-N4-C5-C6 59°; N4 on C5 axial; C6 on C5 equatorial; C8 on C9 axial, 1.16
- 5: C1-C2-N4-C5 -170°; C2-N4-C5-C6 -64°, 2.26

CC(=O)N[C@]12CCC[C@@H]1CNCC2:

- 1: C1-C2-N4-C5 177°; C2-N4-C5-C6 -65°; N4 on C5 axial; C6 on C5 equatorial; C8 on C9 equatorial, 0.00
- 2: C1-C2-N4-C5 7°; C2-N4-C5-C6 -66°; N4 on C5 axial; C6 on C5 equatorial; C8 on C9 equatorial, 4.04
- 3: C1-C2-N4-C5 -7°; C2-N4-C5-C6 -68°; N4 on C5 axial; C6 on C5 equatorial; C8 on C9 equatorial, 4.82
- 4: C1-C2-N4-C5 -166°; C2-N4-C5-C6 -65°, 4.95
- 5: C1-C2-N4-C5 176°; C2-N4-C5-C6 169°; N4 on C5 axial; C6 on C5 equatorial; C8 on C9 equatorial, 6.80

CC(=O)N[C@]12CCC[C@H]1N[C@H](C(C)=O)C2:

- 1: C1-C2-N4-C5 -180°; C2-N4-C5-C6 -62°; N10-C11-C12-C13 -178°, 0.00
- 2: C1-C2-N4-C5 174°; C2-N4-C5-C6 65°; N10-C11-C12-C13 52°; hydrogen bond N4-H···O14 2.25 Å, 0.13
- 3: C1-C2-N4-C5 -174°; C2-N4-C5-C6 63°; N10-C11-C12-C13 -174°, 2.41
- 4: C1-C2-N4-C5 174°; C2-N4-C5-C6 170°; N10-C11-C12-C13 40°, 2.55
- 5: C1-C2-N4-C5 -177°; C2-N4-C5-C6 -71°; N10-C11-C12-C13 161°, 2.80

CC(=O)N[C@]12CCC[C@H]1N[C@@H](C(C)=O)C2:

- 1: C1-C2-N4-C5 177°; C2-N4-C5-C6 170°; N10-C11-C12-C13 -53°, 0.00
- 2: C1-C2-N4-C5 179°; C2-N4-C5-C6 -61°; N10-C11-C12-C13 -160°, 1.14
- 3: C1-C2-N4-C5 -179°; C2-N4-C5-C6 177°; N10-C11-C12-C13 -159°, 1.92
- 4: C1-C2-N4-C5 -179°; C2-N4-C5-C6 64°; N10-C11-C12-C13 -39°, 2.23
- 5: C1-C2-N4-C5 -174°; C2-N4-C5-C6 -63°; N10-C11-C12-C13 -173°; hydrogen bond N10-H···O14 2.21 Å, 2.23

CC(=O)N[C@]12CCC[C@@H]1N[C@@H](C(C)=O)C2:

- 1: C1-C2-N4-C5 -176°; C2-N4-C5-C6 -72°; N10-C11-C12-C13 -173°, 0.00
- 2: C1-C2-N4-C5 -173°; C2-N4-C5-C6 -73°; N10-C11-C12-C13 -175°; hydrogen bond N10-H···O14 2.22 Å, 0.02
- 3: C1-C2-N4-C5 -173°; C2-N4-C5-C6 -72°; N10-C11-C12-C13 -85°, 3.88
- 4: C1-C2-N4-C5 17°; C2-N4-C5-C6 -75°; N10-C11-C12-C13 -174°, 4.49

CC(=O)N[C@]12CCCC[C@@H]1[C@@H](O)CO2:

- 1: C1-C2-N4-C5 -4°; C2-N4-C5-C6 -66°; C10-C11-O12-H29 -169°; N4 on C5 axial; O14 on C5 equatorial; C11 on C10 equatorial, 0.00
- 2: C1-C2-N4-C5 -16°; C2-N4-C5-C6 -70°; C10-C11-O12-H29 -78°; N4 on C5 axial; O14 on C5 equatorial; C11 on C10 equatorial, 0.48
- 3: C1-C2-N4-C5 -173°; C2-N4-C5-C6 -59°; C10-C11-O12-H29 57°; N4 on C5 axial; O14 on C5 equatorial; C11 on C10 equatorial, 0.50
- 4: C1-C2-N4-C5 -180°; C2-N4-C5-C6 -57°; C10-C11-O12-H29 -173°; N4 on C5 axial; O14 on C5 equatorial; C11 on C10 equatorial, 0.62
- 5: C1-C2-N4-C5 -16°; C2-N4-C5-C6 -71°; C10-C11-O12-H29 56°; N4 on C5 axial; O14 on C5 equatorial; C11 on C10 equatorial, 0.66